Relaxed molecules, calculated positions (Å). Atoms in the order of the SMILES, hydrogens last

**CC(=O)N/N=C/C=C/c1ccc(C)cc1**

C1: at (-5.35, 0.87, 1.97)
C2: at (-4.99, -0.40, 2.69)
O3: at (-5.73, -0.99, 3.45)
N4: at (-3.73, -0.89, 2.44)
N5: at (-2.86, -0.28, 1.59)
C6: at (-1.72, -0.85, 1.45)
C7: at (-0.73, -0.28, 0.56)
C8: at (0.48, -0.84, 0.39)
C9: at (1.55, -0.36, -0.48)
C10: at (1.41, 0.76, -1.31)
C11: at (2.46, 1.17, -2.12)
C12: at (3.68, 0.49, -2.12)
C13: at (4.80, 0.94, -3.02)
C14: at (3.82, -0.62, -1.29)
C15: at (2.77, -1.04, -0.49)
H16: at (-5.26, 0.75, 0.90)
H17: at (-4.68, 1.67, 2.27)
H18: at (-6.38, 1.12, 2.24)
H19: at (-3.48, -1.75, 2.92)
H20: at (-1.47, -1.77, 1.98)
H21: at (-1.02, 0.63, 0.05)
H22: at (0.70, -1.75, 0.94)
H23: at (0.48, 1.30, -1.34)
H24: at (2.33, 2.04, -2.75)
H25: at (4.73, 0.45, -3.99)
H26: at (5.77, 0.69, -2.59)
H27: at (4.77, 2.01, -3.19)
H28: at (4.76, -1.16, -1.28)
H29: at (2.90, -1.90, 0.15)

N5=C6 E: N4 and C7 on opposite sides
C7=C8 E: C6 and C9 on opposite sides

**C#CC[C@@H]1C(=O)NC(=O)[C@@H]1P(C)C**

C1: at (3.31, 1.53, -1.50)
C2: at (2.32, 1.73, -0.84)
C3: at (1.09, 1.96, -0.09)
C4: at (-0.11, 1.29, -0.76)
C5: at (-1.43, 1.71, -0.14)
O6: at (-1.72, 2.78, 0.32)
N7: at (-2.28, 0.62, -0.24)
C8: at (-1.66, -0.54, -0.70)
O9: at (-2.25, -1.57, -0.92)
C10: at (-0.18, -0.25, -0.78)
P11: at (0.74, -1.08, 0.63)
C12: at (-0.45, -0.87, 2.02)
C13: at (0.41, -2.84, 0.22)
H14: at (4.19, 1.35, -2.06)
H15: at (0.88, 3.03, -0.04)
H16: at (1.21, 1.60, 0.93)
H17: at (-0.15, 1.64, -1.79)
H18: at (-3.25, 0.66, 0.01)
H19: at (0.23, -0.69, -1.68)
H20: at (-0.04, -1.39, 2.89)
H21: at (-1.43, -1.28, 1.81)
H22: at (-0.54, 0.18, 2.29)
H23: at (0.79, -3.45, 1.04)
H24: at (0.97, -3.10, -0.68)
H25: at (-0.64, -3.04, 0.06)

**CC(C)/C(CCO)=N/O**

C1: at (-0.96, 2.12, 0.18)
C2: at (-0.01, 1.02, 0.69)
C3: at (1.31, 1.62, 1.14)
C4: at (0.15, -0.04, -0.37)
C5: at (-0.98, -1.02, -0.57)
C6: at (-0.79, -2.28, 0.26)
O7: at (0.33, -3.05, -0.12)
N8: at (1.24, -0.05, -1.03)
O9: at (1.26, -1.09, -2.00)
H10: at (-1.16, 2.83, 0.97)
H11: at (-0.49, 2.65, -0.65)
H12: at (-1.91, 1.71, -0.16)
H13: at (-0.49, 0.53, 1.54)
H14: at (1.99, 0.86, 1.51)
H15: at (1.80, 2.13, 0.32)
H16: at (1.13, 2.35, 1.94)
H17: at (-1.06, -1.29, -1.63)
H18: at (-1.91, -0.55, -0.27)
H19: at (-0.69, -2.01, 1.32)
H20: at (-1.69, -2.90, 0.16)
H21: at (0.79, -2.59, -0.83)
H22: at (2.13, -0.97, -2.40)

C4=N8 E: C2 and O9 on opposite sides

**C=C(CO/C=C/C)CC(C)=O**

C1: at (-1.82, -0.86, -2.36)
C2: at (-0.82, -0.65, -1.51)
C3: at (-1.04, 0.06, -0.21)
O4: at (-0.36, -0.66, 0.81)
C5: at (-0.42, -0.12, 2.05)
C6: at (-1.05, 0.99, 2.43)
C7: at (-1.02, 1.47, 3.85)
C8: at (0.58, -1.09, -1.81)
C9: at (1.60, 0.04, -1.82)
C10: at (3.05, -0.39, -1.80)
O11: at (1.28, 1.20, -1.85)
H12: at (-2.84, -0.57, -2.11)
H13: at (-1.66, -1.33, -3.32)
H14: at (-2.11, 0.11, 0.02)
H15: at (-0.64, 1.07, -0.27)
H16: at (0.13, -0.73, 2.76)
H17: at (-1.59, 1.59, 1.71)
H18: at (-0.58, 2.46, 3.93)
H19: at (-2.02, 1.53, 4.27)
H20: at (-0.43, 0.79, 4.48)
H21: at (0.63, -1.58, -2.78)
H22: at (0.91, -1.83, -1.07)
H23: at (3.69, 0.47, -1.95)
H24: at (3.23, -1.14, -2.57)
H25: at (3.27, -0.85, -0.84)

C5=C6 E: O4 and C7 on opposite sides

**COc1ccc(/C=C/C=C/C=C/CN)cc1**

C1: at (-3.95, 5.95, 0.14)
O2: at (-2.58, 5.62, 0.20)
C3: at (-2.27, 4.30, 0.13)
C4: at (-0.91, 3.99, 0.18)
C5: at (-0.48, 2.68, 0.12)
C6: at (-1.40, 1.62, 0.01)
C7: at (-1.00, 0.22, -0.06)
C8: at (0.25, -0.27, -0.07)
C9: at (0.55, -1.67, -0.16)
C10: at (1.80, -2.18, -0.19)
C11: at (2.10, -3.59, -0.28)
C12: at (3.34, -4.10, -0.31)
C13: at (3.63, -5.56, -0.41)
N14: at (4.47, -5.98, 0.71)
C15: at (-2.76, 1.95, -0.03)
C16: at (-3.20, 3.27, 0.03)
H17: at (-4.50, 5.52, 0.98)
H18: at (-4.40, 5.63, -0.80)
H19: at (-4.00, 7.04, 0.20)
H20: at (-0.20, 4.80, 0.27)
H21: at (0.58, 2.47, 0.16)
H22: at (-1.82, -0.49, -0.13)
H23: at (1.10, 0.41, -0.02)
H24: at (-0.29, -2.36, -0.22)
H25: at (2.65, -1.50, -0.13)
H26: at (1.25, -4.26, -0.35)
H27: at (4.20, -3.44, -0.23)
H28: at (2.69, -6.11, -0.49)
H29: at (4.20, -5.75, -1.32)
H30: at (4.72, -6.95, 0.63)
H31: at (3.96, -5.88, 1.58)
H32: at (-3.49, 1.16, -0.12)
H33: at (-4.26, 3.47, -0.01)

C7=C8 E: C6 and C9 on opposite sides
C9=C10 E: C8 and C11 on opposite sides
C11=C12 E: C10 and C13 on opposite sides

**CP(C)COC(=S)CCC#N**

C1: at (0.35, 1.17, -2.75)
P2: at (1.78, 1.17, -1.60)
C3: at (2.04, -0.63, -1.41)
C4: at (0.90, 1.53, -0.02)
O5: at (-0.24, 0.66, 0.16)
C6: at (-0.88, 0.71, 1.32)
S7: at (-0.54, 1.69, 2.58)
C8: at (-1.97, -0.33, 1.35)
C9: at (-1.55, -1.54, 2.20)
C10: at (-0.37, -2.20, 1.66)
N11: at (0.57, -2.70, 1.21)
H12: at (-0.05, 2.18, -2.85)
H13: at (-0.45, 0.50, -2.42)
H14: at (0.69, 0.85, -3.73)
H15: at (1.12, -1.16, -1.15)
H16: at (2.44, -1.03, -2.34)
H17: at (2.77, -0.82, -0.62)
H18: at (0.56, 2.56, 0.00)
H19: at (1.59, 1.39, 0.82)
H20: at (-2.86, 0.11, 1.79)
H21: at (-2.19, -0.65, 0.33)
H22: at (-1.33, -1.20, 3.22)
H23: at (-2.36, -2.26, 2.25)

**N#CC[C@@H]1C[C@H]1C(N)=O**

N1: at (-0.84, -2.34, -2.24)
C2: at (0.10, -1.85, -1.78)
C3: at (1.26, -1.20, -1.18)
C4: at (0.91, -0.45, 0.09)
C5: at (-0.11, -0.96, 1.04)
C6: at (-0.41, 0.26, 0.21)
C7: at (-0.39, 1.57, 0.91)
N8: at (-1.29, 2.49, 0.47)
O9: at (0.40, 1.82, 1.81)
H10: at (1.69, -0.52, -1.92)
H11: at (2.01, -1.97, -0.97)
H12: at (1.74, 0.07, 0.54)
H13: at (-0.66, -1.86, 0.78)
H14: at (0.07, -0.79, 2.09)
H15: at (-1.12, 0.14, -0.60)
H16: at (-1.99, 2.24, -0.20)
H17: at (-1.36, 3.36, 0.96)

**C=C(C)[C@@H]1CC[C@H]1Br**

C1: at (-0.70, 1.86, -1.00)
C2: at (-0.10, 1.23, 0.01)
C3: at (0.07, 1.86, 1.36)
C4: at (0.47, -0.15, -0.13)
C5: at (0.17, -1.03, -1.36)
C6: at (0.14, -2.26, -0.43)
C7: at (-0.14, -1.28, 0.72)
Br8: at (0.64, -1.67, 2.45)
H9: at (-0.81, 1.40, -1.97)
H10: at (-1.10, 2.86, -0.88)
H11: at (-0.36, 2.86, 1.38)
H12: at (1.13, 1.92, 1.63)
H13: at (-0.41, 1.26, 2.13)
H14: at (1.55, -0.13, 0.05)
H15: at (0.90, -1.02, -2.17)
H16: at (-0.82, -0.82, -1.77)
H17: at (1.14, -2.70, -0.32)
H18: at (-0.59, -3.04, -0.61)
H19: at (-1.20, -1.13, 0.89)